**Heats of reaction (calculated, isolated molecules, 298.15 K, from a machine-learned potential, ±3 kJ/mol)**

reaction: type | reaction enthalpy (kJ/mol) | Gibbs energy of reaction (kJ/mol)
C#Cc1ccc2cc(N(C)C)oc2c1 + O[N+](=O)[O-] = C#Cc1cc([N+](=O)[O-])c2cc(N(C)C)oc2c1 + O: nitration of the aromatic ring with nitric acid | -131.4 | -126.1
C#Cc1ccc2cc(N)oc2c1 + C = C#C + Cc1ccc2cc(N)oc2c1: exchange of groups with methane | 37.3 | 34.3